Computed interaction energies (gas phase, molecules kept rigid in the shapes that they have in contact, zero with the same shapes far apart, from a machine-learned potential, ±0.4 kJ/mol)

**c1ccoc1 (furan) and OO (hydrogen peroxide), O···H**

| distance (Å) | interaction energy (kJ/mol) |
| --- | --- |
| 1.55 | -2.9 |
| 1.75 | -18.8 |
| 1.95 | -22.1 |
| 2.15 | -20.5 |
| 2.35 | -17.3 |
| 2.65 | -12.6 |
| 2.95 | -8.9 |
| 3.45 | -5.1 |
| 3.95 | -3.0 |
| 4.95 | -1.2 |
| 5.95 | -0.6 |
| 7.95 | -0.2 |

**C=CC(=C)N and N (ammonia), H···N**

| distance (Å) | interaction energy (kJ/mol) |
| --- | --- |
| 1.77 | -9.5 |
| 1.97 | -19.0 |
| 2.17 | -21.2 |
| 2.37 | -20.0 |
| 2.57 | -17.6 |
| 2.87 | -13.5 |
| 3.17 | -10.1 |
| 3.67 | -6.1 |
| 4.17 | -3.7 |
| 5.17 | -1.6 |
| 6.17 | -0.7 |
| 8.17 | -0.3 |

**C1=NC1 and C#C (acetylene), N···H**

| distance (Å) | interaction energy (kJ/mol) |
| --- | --- |
| 1.89 | -4.8 |
| 2.09 | -11.4 |
| 2.29 | -12.9 |
| 2.49 | -12.2 |
| 2.69 | -10.7 |
| 2.99 | -8.2 |
| 3.29 | -6.2 |
| 3.79 | -4.0 |
| 4.29 | -2.6 |
| 5.29 | -1.2 |
| 6.29 | -0.6 |
| 8.29 | -0.3 |

**CN(C)C (trimethylamine) and C (methane), C···C**

| distance (Å) | interaction energy (kJ/mol) |
| --- | --- |
| 3.22 | -1.8 |
| 3.42 | -5.3 |
| 3.62 | -6.1 |
| 3.82 | -5.6 |
| 4.02 | -4.8 |
| 4.32 | -3.5 |
| 4.62 | -2.5 |
| 5.12 | -1.4 |
| 5.62 | -0.8 |
| 6.62 | -0.3 |
| 7.62 | -0.1 |
| 9.62 | 0.0 |

**N=C(N)CCO and Cc1ccccc1 (toluene), C···C**

| distance (Å) | interaction energy (kJ/mol) |
| --- | --- |
| 3.06 | -17.2 |
| 3.26 | -30.4 |
| 3.46 | -33.5 |
| 3.66 | -31.8 |
| 3.86 | -28.1 |
| 4.16 | -22.0 |
| 4.46 | -16.7 |
| 4.96 | -10.4 |
| 5.46 | -6.7 |
| 6.46 | -2.9 |
| 7.46 | -1.5 |
| 9.46 | -0.5 |

**CCBr (bromoethane) and FC(F)F (fluoroform), Br···C**

| distance (Å) | interaction energy (kJ/mol) |
| --- | --- |
| 3.25 | -6.0 |
| 3.45 | -12.3 |
| 3.65 | -13.8 |
| 3.85 | -13.0 |
| 4.05 | -11.4 |
| 4.35 | -8.8 |
| 4.65 | -6.7 |
| 5.15 | -4.2 |
| 5.65 | -2.7 |
| 6.65 | -1.3 |
| 7.65 | -0.7 |
| 9.65 | -0.3 |